**Electron affinities of radicals, calculated (isolated molecules, 298.15 K, machine-learned potential, ±1.9 kJ/mol)**

radical: anion | electron affinity (kJ/mol)
C=CC1C[CH]C(=O)O1: C=CC1C[CH-]C(=O)O1 | 173.8
C=C(C)C1[CH]C(=O)OC1: C=C(C)C1[CH-]C(=O)OC1 | 189.5
COC(C)([O])CCl: COC(C)([O-])CCl | 277.2